Relaxed molecules: calculated positions (Å); atoms in the order of the SMILES, hydrogens last

## C=CC/C=C\[C@@H](O)C(C)=O

atom  x (Å)   y (Å)   z (Å)
C1    -1.078  2.298   0.998
C2    -1.994  1.488   0.471
C3    -1.776  0.561   -0.693
C4    -0.444  0.710   -1.360
C5    0.564   -0.165  -1.360
C6    0.595   -1.505  -0.684
O7    0.947   -2.504  -1.604
C8    1.587   -1.502  0.476
C9    1.400   -0.485  1.561
O10   2.488   -2.314  0.482
H11   -0.071  2.345   0.606
H12   -1.318  2.936   1.837
H13   -2.992  1.476   0.896
H14   -1.940  -0.466  -0.361
H15   -2.559  0.757   -1.432
H16   -0.299  1.637   -1.903
H17   1.465   0.069   -1.915
H18   -0.382  -1.729  -0.242
H19   1.712   -2.952  -1.216
H20   0.347   -0.276  1.736
H21   1.886   -0.826  2.470
H22   1.862   0.450   1.241

C6 [C@@H]: H18, O7, C8 clockwise seen from C5
C4=C5 Z: C3 and C6 on the same side

## N#Cc1cc(O)n[nH]1

atom  x (Å)   y (Å)   z (Å)
N1    -0.671  1.460   3.120
C2    -0.443  0.971   2.095
C3    -0.159  0.355   0.848
C4    -0.334  0.808   -0.444
C5    0.130   -0.260  -1.228
O6    0.159   -0.282  -2.571
N7    0.555   -1.284  -0.504
N8    0.370   -0.888  0.768
H9    -0.731  1.753   -0.763
H10   0.512   -1.133  -2.843
H11   0.611   -1.502  1.523

## C=C[C@@H](N/C=C\c1ccc(Cl)cc1)P(C)C

atom  x (Å)   y (Å)   z (Å)
C1    -0.852  2.571   -0.181
C2    0.434   2.536   -0.527
C3    1.299   1.310   -0.491
N4    0.702   0.157   0.164
C5    0.541   0.200   1.538
C6    -0.358  -0.472  2.283
C7    -1.410  -1.365  1.797
C8    -2.610  -1.462  2.515
C9    -3.646  -2.281  2.093
C10   -3.488  -3.031  0.934
Cl11  -4.780  -4.051  0.392
C12   -2.306  -2.979  0.212
C13   -1.274  -2.154  0.647
P14   1.761   0.741   -2.209
C15   2.516   2.279   -2.869
C16   3.291   -0.177  -1.781
H17   -1.418  3.490   -0.245
H18   -1.367  1.696   0.191
H19   0.916   3.444   -0.876
H20   2.231   1.545   0.036
H21   -0.090  -0.214  -0.342
H22   1.250   0.849   2.037
H23   -0.329  -0.290  3.349
H24   -2.733  -0.876  3.416
H25   -4.568  -2.342  2.651
H26   -2.188  -3.588  -0.673
H27   -0.338  -2.169  0.108
H28   1.743   2.997   -3.137
H29   3.208   2.739   -2.160
H30   3.066   2.027   -3.776
H31   3.032   -1.011  -1.131
H32   4.018   0.460   -1.275
H33   3.742   -0.578  -2.688

C3 [C@@H]: H20, N4, P14 clockwise seen from C2
C5=C6 Z: N4 and C7 on the same side